## Calculated bond lengths and angles (isolated molecules, atoms numbered as in the SMILES, hydrogens last)

### C#C[C@H]1CC[C@H]2[C@@H]1SCN[C@H]2/C=C/c1c(CC)ccnc1O

bond	length (Å)
C1#C2	1.206
C2-C3	1.463
C3-C4	1.549
C4-C5	1.545
C5-C6	1.537
C6-C7	1.531
C7-S8	1.816
S8-C9	1.826
C9-N10	1.438
N10-C11	1.456
C11-C12	1.501
C12=C13	1.340
C13-C14	1.465
C14:C15	1.404
C15-C16	1.506
C16-C17	1.529
C15:C18	1.397
C18:C19	1.380
C19:N20	1.337
N20:C21	1.320
C21-O22	1.353
C7-C3	1.538
C21:C14	1.410
C11-C6	1.538

angle	value (degrees)
C1-C2-C3	178.8
C2-C3-C4	111.8
C2-C3-C7	110.0
C4-C3-C7	103.6
C3-C4-C5	106.0
C4-C5-C6	106.0
C5-C6-C7	104.5
C5-C6-C11	115.8
C7-C6-C11	115.2
C6-C7-S8	112.6
C6-C7-C3	102.6
S8-C7-C3	107.6
C7-S8-C9	97.2
S8-C9-N10	114.8

### C#C[C@H]1CC[C@H]2[C@H](CCCN2C(N)=O)C1

bond	length (Å)
C1#C2	1.206
C2-C3	1.462
C3-C4	1.532
C4-C5	1.523
C5-C6	1.530
C6-C7	1.534
C7-C8	1.526
C8-C9	1.522
C9-C10	1.518
C10-N11	1.461
N11-C12	1.377
C12-N13	1.388
C12=O14	1.219
C7-C15	1.528
C15-C3	1.534
N11-C6	1.464

angle	value (degrees)
C1-C2-C3	178.6
C2-C3-C4	111.2
C2-C3-C15	110.6
C4-C3-C15	110.1
C3-C4-C5	110.7
C4-C5-C6	111.2
C5-C6-C7	112.4
C5-C6-N11	112.0
C7-C6-N11	110.4
C6-C7-C8	111.7
C6-C7-C15	110.1
C8-C7-C15	113.3
C7-C8-C9	109.7
C8-C9-C10	110.8

### C#C[C@H]1CC[C@@H]2[C@@H](CCCN2C(N)=O)C1

bond	length (Å)
C1#C2	1.206
C2-C3	1.467
C3-C4	1.536
C4-C5	1.523
C5-C6	1.525
C6-C7	1.528
C7-C8	1.538
C8-C9	1.531
C9-C10	1.519
C10-N11	1.456
N11-C12	1.368
C12-N13	1.384
C12=O14	1.222
C7-C15	1.532
C15-C3	1.541
N11-C6	1.466

angle	value (degrees)
C1-C2-C3	177.4
C2-C3-C4	110.8
C2-C3-C15	113.8
C4-C3-C15	110.8
C3-C4-C5	111.5
C4-C5-C6	109.1
C5-C6-C7	112.0
C5-C6-N11	113.2
C7-C6-N11	110.6
C6-C7-C8	112.9
C6-C7-C15	109.5
C8-C7-C15	113.2
C7-C8-C9	112.1
C8-C9-C10	112.0